## Vibrations, computed (gas phase, harmonic)

### CS(=O)(=O)[C@@H]1CN[C@@H]2CCNC[C@@H]2C1, C9H18N2O2S

Frequencies (harmonic, cm-1): 42, 54, 115, 127, 173, 184, 202, 232, 248, 275, 313, 350, 362, 387, 420, 454, 486, 499, 534, 546, 576, 628, 757, 760, 782, 814, 856, 869, 892, 905, 920, 966, 979, 985, 1008, 1029, 1034, 1061, 1091, 1114, 1148, 1167, 1169, 1178, 1183, 1201, 1212, 1232, 1267, 1287, 1299, 1321, 1326, 1334, 1349, 1351, 1360, 1367, 1374, 1388, 1399, 1421, 1424, 1461, 1466, 1475, 1493, 1504, 1505, 1510, 1513, 1530, 2933, 2977, 3021, 3035, 3044, 3046, 3056, 3063, 3068, 3077, 3089, 3095, 3106, 3110, 3166, 3178, 3520, 3551
Zero-point energy: 738.0 kJ/mol
Entropy at 298.15 K (vibrations below 60 cm^-1 counted as 60): 477.0 J/(mol K)
Rotational constants (GHz): 1.418, 0.348, 0.320

### C(=C\c1cccs1)/CC1CC1, C10H12S

Frequencies (harmonic, cm-1): 30, 51, 68, 101, 138, 233, 255, 322, 362, 398, 475, 520, 584, 640, 688, 704, 763, 775, 804, 819, 841, 850, 872, 910, 913, 938, 978, 1000, 1048, 1062, 1074, 1095, 1099, 1137, 1153, 1203, 1224, 1230, 1238, 1275, 1298, 1329, 1342, 1397, 1419, 1472, 1477, 1484, 1518, 1564, 1703, 3014, 3068, 3135, 3141, 3146, 3146, 3162, 3208, 3225, 3228, 3241, 3255
Zero-point energy: 501.5 kJ/mol
Entropy at 298.15 K (vibrations below 60 cm^-1 counted as 60): 436.0 J/(mol K)
Rotational constants (GHz): 3.181, 0.364, 0.336

### C[Si](C)(C)[C@@]12CCS[C@@H]([N+](=O)[O-])[C@@H]1CCCCN2, C12H24N2O2SSi

Frequencies (harmonic, cm-1): 56, 78, 79, 98, 124, 134, 138, 159, 179, 201, 205, 215, 220, 226, 229, 250, 260, 277, 295, 302, 325, 339, 362, 385, 394, 419, 466, 499, 523, 573, 626, 668, 685, 688, 695, 696, 713, 716, 755, 772, 773, 798, 824, 844, 851, 862, 866, 874, 887, 904, 930, 953, 975, 989, 1033, 1046, 1064, 1080, 1111, 1135, 1144, 1157, 1193, 1221, 1235, 1261, 1270, 1285, 1291, 1293, 1303, 1305, 1321, 1331, 1347, 1360, 1378, 1385, 1387, 1396, 1398, 1410, 1458, 1461, 1464, 1471, 1475, 1478, 1480, 1483, 1486, 1489, 1491, 1496, 1506, 1608, 2997, 3002, 3014, 3021, 3025, 3027, 3028, 3030, 3045, 3061, 3067, 3069, 3079, 3083, 3093, 3097, 3102, 3106, 3117, 3121, 3132, 3148, 3154, 3556
Zero-point energy: 942.1 kJ/mol
Entropy at 298.15 K (vibrations below 60 cm^-1 counted as 60): 589.4 J/(mol K)
Rotational constants (GHz): 0.419, 0.366, 0.290

### C[Si](C)(C)[C@@]12CCS[C@@H]([N+](=O)[O-])[C@H]1CCCCN2, C12H24N2O2SSi

Frequencies (harmonic, cm-1): 34, 58, 87, 103, 109, 142, 151, 162, 172, 178, 198, 207, 214, 228, 235, 248, 259, 272, 287, 305, 332, 340, 354, 394, 423, 438, 448, 498, 523, 553, 584, 633, 655, 682, 691, 695, 697, 705, 766, 781, 786, 798, 830, 842, 852, 865, 866, 870, 880, 895, 935, 967, 976, 988, 1017, 1046, 1070, 1088, 1114, 1126, 1143, 1153, 1183, 1219, 1245, 1256, 1265, 1283, 1291, 1294, 1295, 1307, 1317, 1330, 1346, 1358, 1374, 1378, 1389, 1389, 1399, 1410, 1455, 1459, 1462, 1469, 1477, 1478, 1481, 1482, 1488, 1493, 1500, 1511, 1538, 1603, 3002, 3005, 3014, 3017, 3025, 3028, 3029, 3033, 3057, 3061, 3067, 3069, 3071, 3079, 3083, 3093, 3096, 3104, 3114, 3124, 3131, 3139, 3155, 3515
Zero-point energy: 940.8 kJ/mol
Entropy at 298.15 K (vibrations below 60 cm^-1 counted as 60): 592.4 J/(mol K)
Rotational constants (GHz): 0.425, 0.357, 0.297

### C[Si](C)(C)[C@@]12CCS[C@H]([N+](=O)[O-])[C@@H]1CCCCN2, C12H24N2O2SSi

Frequencies (harmonic, cm-1): 48, 50, 73, 75, 92, 118, 138, 155, 174, 179, 192, 197, 214, 229, 237, 244, 254, 263, 277, 296, 312, 321, 348, 388, 402, 418, 439, 514, 540, 572, 626, 664, 684, 687, 692, 696, 702, 718, 745, 765, 772, 778, 796, 838, 847, 857, 864, 872, 885, 921, 943, 963, 987, 998, 1035, 1038, 1069, 1090, 1121, 1128, 1160, 1166, 1195, 1209, 1237, 1263, 1266, 1276, 1284, 1288, 1295, 1302, 1312, 1319, 1336, 1364, 1378, 1386, 1390, 1395, 1400, 1408, 1460, 1465, 1467, 1470, 1475, 1484, 1485, 1488, 1492, 1497, 1509, 1518, 1520, 1604, 3004, 3020, 3023, 3024, 3027, 3030, 3040, 3044, 3046, 3055, 3063, 3082, 3086, 3087, 3094, 3100, 3106, 3110, 3116, 3117, 3123, 3130, 3146, 3534
Zero-point energy: 940.9 kJ/mol
Entropy at 298.15 K (vibrations below 60 cm^-1 counted as 60): 603.4 J/(mol K)
Rotational constants (GHz): 0.420, 0.327, 0.267

### C[Si](C)(C)[C@@]12CCS[C@H]([N+](=O)[O-])[C@H]1CCCCN2, C12H24N2O2SSi

Frequencies (harmonic, cm-1): 38, 44, 68, 77, 99, 136, 146, 180, 191, 203, 214, 219, 229, 233, 237, 252, 261, 272, 274, 295, 311, 327, 352, 370, 375, 431, 476, 514, 548, 583, 609, 650, 681, 686, 692, 698, 706, 729, 736, 767, 775, 790, 819, 845, 852, 860, 863, 870, 880, 896, 935, 963, 973, 1001, 1025, 1064, 1083, 1097, 1112, 1130, 1135, 1161, 1204, 1219, 1245, 1255, 1268, 1280, 1283, 1283, 1291, 1296, 1321, 1325, 1356, 1360, 1366, 1380, 1389, 1390, 1399, 1410, 1462, 1464, 1471, 1474, 1478, 1481, 1483, 1489, 1493, 1497, 1501, 1509, 1527, 1608, 3007, 3013, 3020, 3021, 3025, 3027, 3028, 3034, 3042, 3059, 3063, 3072, 3074, 3080, 3093, 3098, 3103, 3107, 3117, 3123, 3128, 3129, 3159, 3565
Zero-point energy: 941.9 kJ/mol
Entropy at 298.15 K (vibrations below 60 cm^-1 counted as 60): 595.2 J/(mol K)
Rotational constants (GHz): 0.424, 0.353, 0.267